# Reaction enthalpies from bond strengths, calculated (gas phase, 298.15 K, bond dissociation enthalpies in kJ/mol, from a machine-learned potential, ±2 kJ/mol)

O=Cc1ccc2nc(C=O)[nH]c2c1 + C → Cc1ccc2nc(C=O)[nH]c2c1 + C=O: ΔH 52.3 kJ/mol
  broken: C-C in O=Cc1ccc2nc(C=O)[nH]c2c1 416.9, C-H in C 438.0
  formed: C-C in Cc1ccc2nc(C=O)[nH]c2c1 434.1, C-H in C=O 368.5

C#Cc1ccc(C(C)(C)C)nn1 + ClCl → CCl + C#Cc1ccc(C(C)(C)Cl)nn1: ΔH -91.3 kJ/mol
  broken: C-C in C#Cc1ccc(C(C)(C)C)nn1 315.5, Cl-Cl in ClCl 242.0
  formed: C-Cl in CCl 349.7, C-Cl in C#Cc1ccc(C(C)(C)Cl)nn1 299.1